Calculated enthalpies of homolysis (isolated molecules, 298.15 K, some bonds left out, machine-learned potential, ±0.02 eV)

**CC(C)C1(C)OCCO1**

{"bond": "C-H", "radicals_formed": "[CH2]C1(C(C)C)OCCO1 + hydrogen atom ([H])", "enthalpy_of_homolysis_ev": 4.483}
{"bond": "C-H", "radicals_formed": "[CH2]C(C)C1(C)OCCO1 + hydrogen atom ([H])", "enthalpy_of_homolysis_ev": 4.396}
{"bond": "C-H", "radicals_formed": "C[C](C)C1(C)OCCO1 + hydrogen atom ([H])", "enthalpy_of_homolysis_ev": 4.210}
{"bond": "C-H", "radicals_formed": "CC(C)C1(C)O[CH]CO1 + hydrogen atom ([H])", "enthalpy_of_homolysis_ev": 4.121}
{"bond": "C-C", "radicals_formed": "methyl radical ([CH3]) + C[CH]C1(C)OCCO1", "enthalpy_of_homolysis_ev": 3.867}
{"bond": "C-C", "radicals_formed": "CC(C)[C]1OCCO1 + methyl radical ([CH3])", "enthalpy_of_homolysis_ev": 3.743}
{"bond": "C-C", "radicals_formed": "isopropyl radical (C[CH]C) + C[C]1OCCO1", "enthalpy_of_homolysis_ev": 3.646}

**CC1(B(O)O)OCCO1**

{"bond": "B-O", "radicals_formed": "CC1([B]O)OCCO1 + hydroxyl radical ([OH])", "enthalpy_of_homolysis_ev": 6.546}
{"bond": "O-H", "radicals_formed": "CC1(B([O])O)OCCO1 + hydrogen atom ([H])", "enthalpy_of_homolysis_ev": 4.608}
{"bond": "C-H", "radicals_formed": "[CH2]C1(B(O)O)OCCO1 + hydrogen atom ([H])", "enthalpy_of_homolysis_ev": 4.431}
{"bond": "C-H", "radicals_formed": "CC1(B(O)O)O[CH]CO1 + hydrogen atom ([H])", "enthalpy_of_homolysis_ev": 4.086}
{"bond": "C-B", "radicals_formed": "C[C]1OCCO1 + O[B]O", "enthalpy_of_homolysis_ev": 4.051}
{"bond": "C-C", "radicals_formed": "methyl radical ([CH3]) + OB(O)[C]1OCCO1", "enthalpy_of_homolysis_ev": 3.236}

**CC1(Br)OCCO1**

{"bond": "C-H", "radicals_formed": "CC1(Br)O[CH]CO1 + hydrogen atom ([H])", "enthalpy_of_homolysis_ev": 4.209}
{"bond": "C-C", "radicals_formed": "methyl radical ([CH3]) + Br[C]1OCCO1", "enthalpy_of_homolysis_ev": 4.014}
{"bond": "C-Br", "radicals_formed": "C[C]1OCCO1 + bromine atom ([Br])", "enthalpy_of_homolysis_ev": 3.075}

**CC1(C#N)OCCO1**

{"bond": "C-C", "radicals_formed": "C[C]1OCCO1 + [C]#N", "enthalpy_of_homolysis_ev": 4.815}
{"bond": "C-H", "radicals_formed": "[CH2]C1(C#N)OCCO1 + hydrogen atom ([H])", "enthalpy_of_homolysis_ev": 4.577}
{"bond": "C-H", "radicals_formed": "CC1(C#N)O[CH]CO1 + hydrogen atom ([H])", "enthalpy_of_homolysis_ev": 4.192}
{"bond": "C-C", "radicals_formed": "methyl radical ([CH3]) + N#C[C]1OCCO1", "enthalpy_of_homolysis_ev": 3.637}